Molecules relaxed and distorted: computed positions (Å); atoms in the order of the SMILES, hydrogens last

## CC(C)CC(=O)[C@@H](O)[C@H]1CO1

Relaxed:
Positions:
C1 1.649 -2.172 1.555
C2 0.469 -1.874 0.639
C3 0.554 -2.700 -0.639
C4 0.421 -0.384 0.324
C5 -0.828 0.061 -0.386
O6 -1.863 -0.571 -0.374
C7 -0.793 1.393 -1.132
O8 -2.065 1.696 -1.618
C9 -0.252 2.475 -0.225
C10 -0.981 3.722 -0.021
O11 -0.986 2.692 0.978
H12 1.585 -1.607 2.485
H13 2.590 -1.912 1.066
H14 1.687 -3.232 1.803
H15 -0.457 -2.131 1.156
H16 -0.310 -2.534 -1.280
H17 1.457 -2.442 -1.198
H18 0.601 -3.764 -0.407
H19 0.465 0.206 1.245
H20 1.294 -0.088 -0.268
H21 -0.086 1.275 -1.965
H22 -2.623 0.950 -1.357
H23 0.825 2.475 -0.094
H24 -1.920 3.851 -0.537
H25 -0.434 4.615 0.253

1.861 eV higher:
Positions:
C1 1.664 -2.239 1.611
C2 0.439 -1.896 0.650
C3 0.545 -2.713 -0.662
C4 0.377 -0.372 0.416
C5 -0.842 0.083 -0.430
O6 -1.825 -0.547 -0.320
C7 -0.777 1.388 -1.173
O8 -2.059 1.647 -1.575
C9 -0.252 2.510 -0.264
C10 -0.957 3.723 -0.001
O11 -0.886 2.703 1.038
H12 1.606 -1.624 2.514
H13 2.518 -1.920 1.090
H14 1.719 -3.184 1.805
H15 -0.441 -2.170 1.168
H16 -0.337 -2.539 -1.371
H17 1.372 -2.510 -1.192
H18 0.640 -3.750 -0.391
H19 0.445 0.169 1.244
H20 1.325 -0.118 -0.261
H21 -0.055 1.311 -1.975
H22 -2.571 0.960 -1.435
H23 0.828 2.373 -0.061
H24 -1.881 3.854 -0.590
H25 -0.440 4.634 0.309

## O=C(Cc1cccs1)c1cccs1

Relaxed:
Positions:
O1 0.746 1.729 2.062
C2 0.809 0.733 1.367
C3 1.691 0.698 0.132
C4 0.857 0.911 -1.099
C5 -0.086 1.880 -1.311
C6 -0.695 1.784 -2.593
C7 -0.206 0.744 -3.329
S8 0.995 -0.120 -2.466
C9 0.011 -0.461 1.672
C10 -0.064 -1.657 0.996
C11 -0.957 -2.569 1.605
C12 -1.537 -2.043 2.730
S13 -1.013 -0.453 3.052
H14 2.220 -0.252 0.071
H15 2.426 1.494 0.243
H16 -0.332 2.627 -0.572
H17 -1.459 2.456 -2.950
H18 -0.482 0.442 -4.325
H19 0.484 -1.863 0.090
H20 -1.162 -3.560 1.235
H21 -2.249 -2.519 3.384

0.301 eV higher:
Positions:
O1 0.758 1.716 2.059
C2 0.794 0.717 1.373
C3 1.653 0.702 0.161
C4 0.839 0.925 -1.082
C5 -0.087 1.875 -1.286
C6 -0.687 1.788 -2.555
C7 -0.199 0.745 -3.337
S8 0.997 -0.110 -2.462
C9 -0.042 -0.466 1.656
C10 -0.088 -1.650 1.008
C11 -0.948 -2.582 1.594
C12 -1.566 -2.013 2.743
S13 -1.027 -0.464 3.032
H14 2.212 -0.253 0.067
H15 2.434 1.518 0.242
H16 -0.344 2.612 -0.595
H17 -1.452 2.475 -2.928
H18 -0.503 0.396 -4.312
H19 0.473 -1.849 0.067
H20 -1.162 -3.543 1.225
H21 -2.248 -2.525 3.398

## [N-]=[N+]=CCC(=O)NCCc1ccccc1

2.216 eV higher:
Positions:
N1 3.532 -3.132 0.405
N2 2.548 -2.823 0.030
C3 1.418 -2.319 -0.435
C4 0.188 -2.919 0.039
C5 -0.766 -2.038 0.782
O6 -1.886 -2.214 0.897
N7 -0.177 -0.949 1.396
C8 -1.050 0.117 1.996
C9 -1.716 0.972 0.967
C10 -0.741 1.516 -0.097
C11 -0.735 0.857 -1.287
C12 0.124 1.325 -2.260
C13 1.008 2.384 -1.949
C14 0.947 3.053 -0.781
C15 -0.035 2.510 0.187
H16 1.490 -1.545 -1.227
H17 0.327 -3.793 0.719
H18 -0.437 -3.294 -0.782
H19 0.795 -0.702 1.106
H20 -1.686 -0.364 2.680
H21 -0.266 0.745 2.587
H22 -2.522 0.381 0.474
H23 -2.265 1.749 1.583
H24 -1.404 -0.024 -1.536
H25 0.243 0.849 -3.227
H26 1.685 2.725 -2.761
H27 1.536 3.749 -0.513
H28 -0.034 3.054 1.084

Relaxed:
Positions:
N1 3.552 -3.180 0.418
N2 2.572 -2.770 0.007
C3 1.444 -2.309 -0.441
C4 0.154 -2.918 0.017
C5 -0.777 -2.000 0.803
O6 -1.967 -2.253 0.901
N7 -0.195 -0.934 1.395
C8 -0.994 0.104 2.014
C9 -1.750 0.954 0.985
C10 -0.828 1.491 -0.074
C11 -0.730 0.858 -1.313
C12 0.176 1.302 -2.271
C13 1.000 2.389 -2.002
C14 0.908 3.031 -0.771
C15 0.002 2.582 0.184
H16 1.522 -1.554 -1.206
H17 0.359 -3.781 0.654
H18 -0.431 -3.286 -0.825
H19 0.746 -0.717 1.111
H20 -1.705 -0.368 2.689
H21 -0.321 0.729 2.600
H22 -2.521 0.334 0.528
H23 -2.247 1.771 1.512
H24 -1.376 0.014 -1.526
H25 0.234 0.802 -3.229
H26 1.701 2.737 -2.747
H27 1.539 3.882 -0.557
H28 -0.066 3.088 1.140